Geometry, calculated (isolated molecules, Å, at the energy minimum):

26
C8H16OSi
H 0.74 3.77 -1.35
C 0.02 -2.01 0.49
C 0.13 -2.84 3.91
H 0.91 -3.59 3.84
O 0.30 0.20 -0.31
H 1.62 -2.57 1.78
H 0.60 3.13 0.29
H -2.46 0.88 -1.63
H -0.80 -1.17 3.06
H 1.32 -0.84 1.69
C 0.90 2.89 -0.73
C -0.01 -1.91 2.97
H -2.22 2.02 -0.31
Si -0.06 1.44 -1.36
H -0.05 0.07 -3.43
H -0.44 -2.97 0.32
H 0.24 1.77 -3.79
C -0.21 -1.06 -0.42
C 0.47 0.97 -3.08
H -2.16 2.58 -1.99
H -0.51 -2.87 4.78
C -1.89 1.76 -1.32
C 0.84 -1.82 1.73
H 1.54 0.77 -3.12
H 1.97 2.67 -0.72
H -0.82 -1.26 -1.29
SMILES: C=CC/C=C\O[Si](C)(C)C

19
C5H12OSi
C 0.56 1.38 -1.09
H 0.74 -1.57 -2.50
H -0.23 1.79 -1.72
C -0.99 1.22 2.14
H 2.35 -1.11 0.13
H 0.05 1.43 1.92
H -0.47 -2.45 -1.55
H -0.96 -1.09 -2.56
Si 0.11 -0.31 -0.48
H 0.73 2.09 -0.27
C -0.17 -1.46 -1.90
C 1.41 -0.99 0.66
H 1.60 -0.34 1.52
C -1.74 0.41 1.40
O -1.37 -0.27 0.29
H 1.12 -1.97 1.05
H -1.43 1.70 3.00
H -2.78 0.22 1.65
H 1.47 1.34 -1.69
SMILES: C=CO[Si](C)(C)C

27
C8H16O2Si
H 2.14 -3.60 1.96
C 2.65 -1.26 -0.23
H -3.61 2.56 -2.76
O -1.99 0.76 -2.05
H 2.36 -0.65 -1.09
H -3.65 3.07 -1.06
C 1.80 -2.64 2.34
H 0.98 -2.82 3.04
H -0.60 -1.64 -0.73
H 3.02 -2.21 -0.61
H 0.45 0.59 -0.88
H 0.05 -3.24 -0.39
C -0.04 1.19 -0.12
H 2.62 -2.18 2.89
H -1.04 -2.47 0.75
Si 1.24 -1.56 0.94
H -0.30 3.08 -1.12
O 0.78 -0.14 1.70
H -1.37 2.84 0.24
H -2.54 3.87 -2.16
H 3.47 -0.75 0.27
C -0.22 -2.29 0.06
C 0.08 0.89 1.17
C -0.89 2.32 -0.60
H -0.40 1.49 1.93
C -1.97 1.88 -1.57
C -3.01 2.91 -1.92
SMILES: CC(=O)C/C=C/O[Si](C)(C)C